## Conformers, calculated (isolated molecules, atoms numbered as in the SMILES, hydrogens last, from a machine-learned potential, ±0.4 kJ/mol)

### NS(=O)(=O)[C@@]12CCO[C@H]1SCC2

conformer  shape                                 energy above the lowest (kJ/mol)
1          H13-N1-S2-O3 -55°; N1-S2-C5-C6 -102°  0.00
2          H13-N1-S2-O3 -29°; N1-S2-C5-C6 177°   10.84
3          H13-N1-S2-O3 163°; N1-S2-C5-C6 -83°   11.68

### COC(=O)CC(=O)C[C@@H](O)C1CCC1

conformer  shape                                                                                                                      energy above the lowest (kJ/mol)
1          C1-O2-C3-O4 1°; O2-C3-C5-C6 -173°; C3-C5-C6-O7 -120°; C5-C6-C8-C9 165°; C6-C8-C9-O10 62°; hydrogen bond O10-H···O7 2.07 Å  0.00
2          C1-O2-C3-O4 0°; O2-C3-C5-C6 -147°; C3-C5-C6-O7 74°; C5-C6-C8-C9 61°; C6-C8-C9-O10 63°; hydrogen bond O10-H···O4 1.97 Å     0.74
3          C1-O2-C3-O4 1°; O2-C3-C5-C6 20°; C3-C5-C6-O7 90°; C5-C6-C8-C9 167°; C6-C8-C9-O10 62°; hydrogen bond O10-H···O7 2.06 Å      0.81
4          C1-O2-C3-O4 1°; O2-C3-C5-C6 46°; C3-C5-C6-O7 83°; C5-C6-C8-C9 172°; C6-C8-C9-O10 62°; hydrogen bond O10-H···O7 2.11 Å      0.88
5          C1-O2-C3-O4 0°; O2-C3-C5-C6 -176°; C3-C5-C6-O7 115°; C5-C6-C8-C9 -100°; C6-C8-C9-O10 61°                                   3.51

### N#C[C@@H](Cc1ccc(N)cc1)c1ccc(F)cc1

conformer  shape                                                                     energy above the lowest (kJ/mol)
1          C2-C3-C4-C5 -173°; C3-C4-C5-C6 82°; C7-C8-N9-H24 27°; C2-C3-C12-C13 148°  0.00
2          C2-C3-C4-C5 66°; C3-C4-C5-C6 93°; C7-C8-N9-H24 -156°; C2-C3-C12-C13 -33°  0.23
3          C2-C3-C4-C5 67°; C3-C4-C5-C6 -84°; C7-C8-N9-H24 -26°; C2-C3-C12-C13 -32°  0.25
4          C2-C3-C4-C5 -62°; C3-C4-C5-C6 90°; C7-C8-N9-H24 -26°; C2-C3-C12-C13 150°  3.67

### C=CO[C@@H](/C=C/C(F)F)OC

conformer  shape                                                                                      energy above the lowest (kJ/mol)
1          C1-C2-O3-C4 176°; C2-O3-C4-C5 -62°; O3-C4-C5-C6 133°; C5-C6-C7-F8 122°; O3-C4-O10-C11 64°  0.00
2          C1-C2-O3-C4 174°; C2-O3-C4-C5 172°; O3-C4-C5-C6 -4°; C5-C6-C7-F8 -7°; O3-C4-O10-C11 -62°   3.08
3          C1-C2-O3-C4 175°; C2-O3-C4-C5 -68°; O3-C4-C5-C6 -16°; C5-C6-C7-F8 126°; O3-C4-O10-C11 64°  3.15
4          C1-C2-O3-C4 8°; C2-O3-C4-C5 166°; O3-C4-C5-C6 146°; C5-C6-C7-F8 124°; O3-C4-O10-C11 -47°   4.04
5          C1-C2-O3-C4 -11°; C2-O3-C4-C5 -62°; O3-C4-C5-C6 143°; C5-C6-C7-F8 -8°; O3-C4-O10-C11 61°   5.71

### C[S@@](=O)[C@H](Cl)CCOC(F)(F)F

conformer  shape                                                                                         energy above the lowest (kJ/mol)
1          C1-S2-C4-Cl5 -54°; S2-C4-C6-C7 -175°; C4-C6-C7-O8 59°; C6-C7-O8-C9 -180°; C7-O8-C9-F10 -62°   0.00
2          C1-S2-C4-Cl5 -51°; S2-C4-C6-C7 -61°; C4-C6-C7-O8 -58°; C6-C7-O8-C9 -178°; C7-O8-C9-F10 -179°  2.85
3          C1-S2-C4-Cl5 68°; S2-C4-C6-C7 -165°; C4-C6-C7-O8 59°; C6-C7-O8-C9 103°; C7-O8-C9-F10 -177°    4.20
4          C1-S2-C4-Cl5 69°; S2-C4-C6-C7 -163°; C4-C6-C7-O8 179°; C6-C7-O8-C9 178°; C7-O8-C9-F10 -62°    4.37
5          C1-S2-C4-Cl5 67°; S2-C4-C6-C7 -146°; C4-C6-C7-O8 -64°; C6-C7-O8-C9 174°; C7-O8-C9-F10 58°     6.99

### c1ccc(C[C@@H]2[C@@H]3CCC[C@@H]32)cc1

conformer  shape                               energy above the lowest (kJ/mol)
1          C3-C4-C5-C6 -78°; C4-C5-C6-C7 -83°  0.00
2          C3-C4-C5-C6 71°; C4-C5-C6-C7 157°   0.04
3          C3-C4-C5-C6 97°; C4-C5-C6-C7 173°   0.17
4          C3-C4-C5-C6 59°; C4-C5-C6-C7 141°   0.27
5          C3-C4-C5-C6 120°; C4-C5-C6-C7 168°  3.93